## Conformers, calculated (gas phase, atoms numbered as in the SMILES, hydrogens last, machine-learned potential, ±0.4 kJ/mol)

### NC(=O)C=C=C[C@H]1CO1

conformer: shape, relative energy (kJ/mol)
- 1: H10-N1-C2-O3 -176°; N1-C2-C4-C5 -1°; C5-C6-C7-C8 153°, 0.00
- 2: H10-N1-C2-O3 173°; N1-C2-C4-C5 1°; C5-C6-C7-C8 153°, 1.86
- 3: H10-N1-C2-O3 -169°; N1-C2-C4-C5 19°; C5-C6-C7-C8 -10°, 1.99
- 4: H10-N1-C2-O3 -180°; N1-C2-C4-C5 2°; C5-C6-C7-C8 26°, 7.87
- 5: H10-N1-C2-O3 -167°; N1-C2-C4-C5 -171°; C5-C6-C7-C8 43°, 14.70

### COC(=O)c1cccc2snc(CNc3n[nH]c(CN)c3N)c12

- 1: C1-O2-C3-O4 -1°; O2-C3-C5-C6 126°; N11-C12-C13-N14 133°; C12-C13-N14-C15 167°; C13-N14-C15-N16 -1°; hydrogen bond N22-H···O4 2.28 Å, 0.00
- 2: C1-O2-C3-O4 -5°; O2-C3-C5-C6 53°; N11-C12-C13-N14 -128°; C12-C13-N14-C15 179°; C13-N14-C15-N16 -131°; hydrogen bond N22-H···O4 2.03 Å, 5.32
- 3: C1-O2-C3-O4 6°; O2-C3-C5-C6 -126°; N11-C12-C13-N14 -142°; C12-C13-N14-C15 66°; C13-N14-C15-N16 -2°; hydrogen bond N22-H···O4 2.19 Å, 8.65
- 4: C1-O2-C3-O4 -6°; O2-C3-C5-C6 126°; N11-C12-C13-N14 142°; C12-C13-N14-C15 -65°; C13-N14-C15-N16 3°; hydrogen bond N22-H···O4 2.20 Å, 10.08
- 5: C1-O2-C3-O4 -8°; O2-C3-C5-C6 128°; N11-C12-C13-N14 27°; C12-C13-N14-C15 -170°; C13-N14-C15-N16 117°, 23.09

### O=C1N[C@H](c2ccc([N+](=O)[O-])cc2)[C@H]1CCO

- 1: N3-C4-C5-C6 156°; C7-C8-N9-O10 179°; C4-C14-C15-C16 168°; C14-C15-C16-O17 -75°; C15-C16-O17-H29 61°; hydrogen bond O17-H···O1 1.95 Å, 0.00
- 2: N3-C4-C5-C6 -33°; C7-C8-N9-O10 -1°; C4-C14-C15-C16 -81°; C14-C15-C16-O17 61°; C15-C16-O17-H29 -179°, 4.19
- 3: N3-C4-C5-C6 -20°; C7-C8-N9-O10 179°; C4-C14-C15-C16 -74°; C14-C15-C16-O17 68°; C15-C16-O17-H29 78°, 7.59
- 4: N3-C4-C5-C6 -29°; C7-C8-N9-O10 0°; C4-C14-C15-C16 64°; C14-C15-C16-O17 -66°; C15-C16-O17-H29 180°, 8.54

### O=C1N[C@H](c2ccc([N+](=O)[O-])cc2)[C@@H]1CCO

- 1: N3-C4-C5-C6 160°; C7-C8-N9-O10 179°; C4-C14-C15-C16 -169°; C14-C15-C16-O17 75°; C15-C16-O17-H29 -62°; hydrogen bond O17-H···O1 1.96 Å, 0.00
- 2: N3-C4-C5-C6 165°; C7-C8-N9-O10 179°; C4-C14-C15-C16 -174°; C14-C15-C16-O17 -65°; C15-C16-O17-H29 168°, 8.08
- 3: N3-C4-C5-C6 156°; C7-C8-N9-O10 178°; C4-C14-C15-C16 95°; C14-C15-C16-O17 -56°; C15-C16-O17-H29 -178°, 10.60
- 4: N3-C4-C5-C6 -26°; C7-C8-N9-O10 0°; C4-C14-C15-C16 78°; C14-C15-C16-O17 54°; C15-C16-O17-H29 176°, 10.74